Conformers, calculated (isolated molecules, atoms numbered as in the SMILES, hydrogens last, ±0.4 kJ/mol):

**FC(F)c1nc(Cn2cccn2)ns1**

conformer: shape, relative energy (kJ/mol)
- 1: F1-C2-C4-N5 83°; N5-C6-C7-N8 52°; C6-C7-N8-C9 -97°, 0.0
- 2: F1-C2-C4-N5 -151°; N5-C6-C7-N8 57°; C6-C7-N8-C9 -98°, 0.2
- 3: F1-C2-C4-N5 -92°; N5-C6-C7-N8 59°; C6-C7-N8-C9 -92°, 1.2
- 4: F1-C2-C4-N5 88°; N5-C6-C7-N8 74°; C6-C7-N8-C9 61°, 2.1

**FC(F)c1nc(/N=C/[C@@H]2C[C@@H]3CCCC[C@@H]32)no1**

- 1: F1-C2-C4-N5 -126°; N5-C6-N7-C8 -1°; N7-C8-C9-C10 2°, 0.0
- 2: F1-C2-C4-N5 89°; N5-C6-N7-C8 -2°; N7-C8-C9-C10 1°, 3.2
- 3: F1-C2-C4-N5 -125°; N5-C6-N7-C8 -2°; N7-C8-C9-C10 -132°, 4.3
- 4: F1-C2-C4-N5 -124°; N5-C6-N7-C8 0°; N7-C8-C9-C10 136°, 6.3
- 5: F1-C2-C4-N5 29°; N5-C6-N7-C8 -1°; N7-C8-C9-C10 -131°, 7.2

**FC(F)c1nc(/N=C/[C@@H]2C[C@H]3CCCC[C@@H]32)no1**

- 1: F1-C2-C4-N5 -126°; N5-C6-N7-C8 -1°; N7-C8-C9-C10 -3°; C10 on C11 equatorial; C9 on C16 equatorial, 0.0
- 2: F1-C2-C4-N5 -113°; N5-C6-N7-C8 3°; N7-C8-C9-C10 -1°; C10 on C11 equatorial; C9 on C16 equatorial, 0.0
- 3: F1-C2-C4-N5 117°; N5-C6-N7-C8 -4°; N7-C8-C9-C10 -142°; C10 on C11 equatorial; C9 on C16 equatorial, 2.5
- 4: F1-C2-C4-N5 65°; N5-C6-N7-C8 1°; N7-C8-C9-C10 -3°; C10 on C11 equatorial; C9 on C16 equatorial, 3.0
- 5: F1-C2-C4-N5 -126°; N5-C6-N7-C8 -3°; N7-C8-C9-C10 95°; C10 on C11 equatorial; C9 on C16 equatorial, 4.8

**FC(F)c1nc(/N=C/[C@@H]2C[C@H]3CCCC[C@H]32)no1**

- 1: F1-C2-C4-N5 -126°; N5-C6-N7-C8 -1°; N7-C8-C9-C10 -140°, 0.0
- 2: F1-C2-C4-N5 -119°; N5-C6-N7-C8 -1°; N7-C8-C9-C10 -2°, 1.0
- 3: F1-C2-C4-N5 118°; N5-C6-N7-C8 2°; N7-C8-C9-C10 -2°, 2.6
- 4: F1-C2-C4-N5 122°; N5-C6-N7-C8 -1°; N7-C8-C9-C10 101°, 3.7
- 5: F1-C2-C4-N5 75°; N5-C6-N7-C8 2°; N7-C8-C9-C10 109°, 3.8

**FC(F)c1nc(N[C@@H]2CCOC2)[nH]c1CSc1nnno1**

- 1: F1-C2-C4-N5 -141°; N5-C6-N7-C8 -160°; C6-N7-C8-C9 47°; N13-C14-C15-S16 60°; C14-C15-S16-C17 -87°; hydrogen bond N13-H···O11 1.91 Å, 0.0
- 2: F1-C2-C4-N5 -128°; N5-C6-N7-C8 -148°; C6-N7-C8-C9 43°; N13-C14-C15-S16 -71°; C14-C15-S16-C17 163°; hydrogen bond N13-H···O11 1.88 Å, 11.9
- 3: F1-C2-C4-N5 -140°; N5-C6-N7-C8 149°; C6-N7-C8-C9 -159°; N13-C14-C15-S16 76°; C14-C15-S16-C17 -80°; hydrogen bond N13-H···N18 2.10 Å, 12.0
- 4: F1-C2-C4-N5 -147°; N5-C6-N7-C8 -13°; C6-N7-C8-C9 61°; N13-C14-C15-S16 81°; C14-C15-S16-C17 -79°; hydrogen bond N13-H···N18 2.12 Å, 12.2
- 5: F1-C2-C4-N5 104°; N5-C6-N7-C8 11°; C6-N7-C8-C9 -78°; N13-C14-C15-S16 77°; C14-C15-S16-C17 -80°; hydrogen bond N13-H···N18 2.14 Å, 12.3

**FC(F)c1ncc2c(n1)CCCC2**

- 1: F1-C2-C4-N5 121°, 0.0
- 2: F1-C2-C4-N5 56°, 14.1